# Conformers (calculated, gas phase, atoms numbered as in the SMILES, hydrogens last, machine-learned potential, ±0.4 kJ/mol)

## CC(C)[C@H]1C[C@H]([N+](=O)[O-])C(=O)O1

conformer	shape	relative energy (kJ/mol)
1	C1-C2-C4-C5 62°; C5-C6-N7-O8 126°	0.00
2	C1-C2-C4-C5 64°; C5-C6-N7-O8 -52°	3.10
3	C1-C2-C4-C5 -180°; C5-C6-N7-O8 133°	4.22
4	C1-C2-C4-C5 69°; C5-C6-N7-O8 135°	5.20

## N#C/C=C\CC(F)(F)F

conformer	shape	relative energy (kJ/mol)
1	C3-C4-C5-C6 -125°; C4-C5-C6-F7 -177°	0.00
2	C3-C4-C5-C6 -1°; C4-C5-C6-F7 -61°	22.74

## COc1nc(C(N)=O)nc(N)c1Cl

conformer	shape	relative energy (kJ/mol)
1	C1-O2-C3-N4 0°; N4-C5-C6-N7 178°; C5-C6-N7-H17 -180°; N9-C10-N11-H19 -166°	0.00
2	C1-O2-C3-N4 0°; N4-C5-C6-N7 -1°; C5-C6-N7-H17 180°; N9-C10-N11-H19 10°	2.80

## FC(F)(F)O[C@]12CCCC[C@H]1CCOC2

conformer	shape	relative energy (kJ/mol)
1	F1-C2-O5-C6 -163°; C2-O5-C6-C7 -40°	0.00
2	F1-C2-O5-C6 47°; C2-O5-C6-C7 40°	0.69
3	F1-C2-O5-C6 43°; C2-O5-C6-C7 172°	2.33
4	F1-C2-O5-C6 -162°; C2-O5-C6-C7 80°	3.31
5	F1-C2-O5-C6 41°; C2-O5-C6-C7 -85°	4.74

## FC(F)(F)O[C@]12CCCC[C@@H]1CCOC2

conformer	shape	relative energy (kJ/mol)
1	F1-C2-O5-C6 166°; C2-O5-C6-C7 -78°; O5 on C6 axial; C15 on C6 equatorial; C12 on C11 equatorial; O5 on C6 axial; C7 on C6 equatorial; C10 on C11 equatorial	0.00
2	F1-C2-O5-C6 -158°; C2-O5-C6-C7 -47°	19.95
3	F1-C2-O5-C6 43°; C2-O5-C6-C7 -82°	23.66

## C[C@H](CSc1cnc(C#N)nn1)Oc1snc([N+](=O)[O-])c1C#N

conformer	shape	relative energy (kJ/mol)
1	C1-C2-C3-S4 -61°; C2-C3-S4-C5 -92°; C3-S4-C5-C6 172°; C1-C2-O13-C14 -154°; C2-O13-C14-S15 18°	0.00
2	C1-C2-C3-S4 175°; C2-C3-S4-C5 -77°; C3-S4-C5-C6 -178°; C1-C2-O13-C14 -88°; C2-O13-C14-S15 -3°	6.14
3	C1-C2-C3-S4 179°; C2-C3-S4-C5 -78°; C3-S4-C5-C6 -180°; C1-C2-O13-C14 -119°; C2-O13-C14-S15 -144°	9.51
4	C1-C2-C3-S4 63°; C2-C3-S4-C5 77°; C3-S4-C5-C6 175°; C1-C2-O13-C14 -85°; C2-O13-C14-S15 -11°	11.46
5	C1-C2-C3-S4 174°; C2-C3-S4-C5 93°; C3-S4-C5-C6 -172°; C1-C2-O13-C14 -124°; C2-O13-C14-S15 -146°	11.63